## Computed conformers (isolated molecules, atoms numbered as in the SMILES, hydrogens last, ±0.1 kcal/mol)

### CP(C)c1cccc([C@@H](O)[C@H]2CCCOC2)c1CO

{"conformer": "1", "shape": "C1-P2-C4-C5 -5°; C7-C8-C9-O10 129°; C8-C9-O10-H30 -68°; C8-C9-C11-C12 54°; C8-C17-C18-O19 82°; C9 on C11 equatorial; hydrogen bond O19-H···O10 1.98 Å", "relative_energy_kcal_per_mol": 0.00}
{"conformer": "2", "shape": "C1-P2-C4-C5 -90°; C7-C8-C9-O10 -25°; C8-C9-O10-H30 -63°; C8-C9-C11-C12 171°; C8-C17-C18-O19 -97°; C9 on C11 equatorial", "relative_energy_kcal_per_mol": 0.74}
{"conformer": "3", "shape": "C1-P2-C4-C5 61°; C7-C8-C9-O10 115°; C8-C9-O10-H30 52°; C8-C9-C11-C12 41°; C8-C17-C18-O19 72°; C9 on C11 equatorial; hydrogen bond O10-H···O19 1.86 Å", "relative_energy_kcal_per_mol": 1.44}
{"conformer": "4", "shape": "C1-P2-C4-C5 120°; C7-C8-C9-O10 129°; C8-C9-O10-H30 17°; C8-C9-C11-C12 54°; C8-C17-C18-O19 77°; C9 on C11 equatorial; hydrogen bond O10-H···O19 1.86 Å", "relative_energy_kcal_per_mol": 3.94}
{"conformer": "5", "shape": "C1-P2-C4-C5 100°; C7-C8-C9-O10 150°; C8-C9-O10-H30 -167°; C8-C9-C11-C12 173°; C8-C17-C18-O19 77°; C9 on C11 equatorial; hydrogen bond O19-H···O10 1.95 Å", "relative_energy_kcal_per_mol": 4.22}

### CP(C)c1cccc([C@@H](O)[C@@H]2CNc3cnccc32)c1

{"conformer": "1", "shape": "C1-P2-C4-C5 111°; C7-C8-C9-O10 141°; C8-C9-O10-H31 -46°; C8-C9-C11-C12 58°", "relative_energy_kcal_per_mol": 0.00}
{"conformer": "2", "shape": "C1-P2-C4-C5 126°; C7-C8-C9-O10 138°; C8-C9-O10-H31 -55°; C8-C9-C11-C12 172°", "relative_energy_kcal_per_mol": 0.03}
{"conformer": "3", "shape": "C1-P2-C4-C5 42°; C7-C8-C9-O10 136°; C8-C9-O10-H31 -54°; C8-C9-C11-C12 174°", "relative_energy_kcal_per_mol": 0.26}
{"conformer": "4", "shape": "C1-P2-C4-C5 71°; C7-C8-C9-O10 136°; C8-C9-O10-H31 -54°; C8-C9-C11-C12 174°", "relative_energy_kcal_per_mol": 0.37}
{"conformer": "5", "shape": "C1-P2-C4-C5 20°; C7-C8-C9-O10 167°; C8-C9-O10-H31 175°; C8-C9-C11-C12 -58°", "relative_energy_kcal_per_mol": 1.44}

### CP(C)c1cccc(CNc2ccccn2)c1

{"conformer": "1", "shape": "C1-P2-C4-C5 131°; C7-C8-C9-N10 97°; C8-C9-N10-C11 79°; C9-N10-C11-C12 -163°", "relative_energy_kcal_per_mol": 0.00}
{"conformer": "2", "shape": "C1-P2-C4-C5 -171°; C7-C8-C9-N10 99°; C8-C9-N10-C11 80°; C9-N10-C11-C12 -160°", "relative_energy_kcal_per_mol": 0.24}
{"conformer": "3", "shape": "C1-P2-C4-C5 72°; C7-C8-C9-N10 100°; C8-C9-N10-C11 81°; C9-N10-C11-C12 -162°", "relative_energy_kcal_per_mol": 0.32}
{"conformer": "4", "shape": "C1-P2-C4-C5 -13°; C7-C8-C9-N10 95°; C8-C9-N10-C11 78°; C9-N10-C11-C12 -161°", "relative_energy_kcal_per_mol": 0.35}
{"conformer": "5", "shape": "C1-P2-C4-C5 133°; C7-C8-C9-N10 -109°; C8-C9-N10-C11 175°; C9-N10-C11-C12 -166°", "relative_energy_kcal_per_mol": 1.01}

### CP(C)c1cccc(N)c1O

{"conformer": "1", "shape": "C1-P2-C4-C5 50°; C7-C8-N9-H21 -162°; C8-C10-O11-H23 -179°", "relative_energy_kcal_per_mol": 0.00}
{"conformer": "2", "shape": "C1-P2-C4-C5 -128°; C7-C8-N9-H21 47°; C8-C10-O11-H23 3°", "relative_energy_kcal_per_mol": 3.05}
{"conformer": "3", "shape": "C1-P2-C4-C5 127°; C7-C8-N9-H21 91°; C8-C10-O11-H23 -9°", "relative_energy_kcal_per_mol": 3.10}
{"conformer": "4", "shape": "C1-P2-C4-C5 129°; C7-C8-N9-H21 -30°; C8-C10-O11-H23 -176°", "relative_energy_kcal_per_mol": 4.62}

### CP(C)c1cccc(NC(=O)N[C@@H]2CN[C@@H]3CCC[C@@H]3C2)c1

{"conformer": "1", "shape": "C1-P2-C4-C5 16°; C7-C8-N9-C10 -130°; C8-N9-C10-O11 172°; N9-C10-N12-C13 174°; C10-N12-C13-C14 -77°; N12 on C13 equatorial; C17 on C16 axial; C19 on C20 equatorial", "relative_energy_kcal_per_mol": 0.00}
{"conformer": "2", "shape": "C1-P2-C4-C5 13°; C7-C8-N9-C10 -161°; C8-N9-C10-O11 -1°; N9-C10-N12-C13 173°; C10-N12-C13-C14 -73°; N12 on C13 equatorial; C17 on C16 axial; C19 on C20 equatorial", "relative_energy_kcal_per_mol": 0.63}
{"conformer": "3", "shape": "C1-P2-C4-C5 137°; C7-C8-N9-C10 20°; C8-N9-C10-O11 -2°; N9-C10-N12-C13 171°; C10-N12-C13-C14 -72°", "relative_energy_kcal_per_mol": 1.39}
{"conformer": "4", "shape": "C1-P2-C4-C5 -121°; C7-C8-N9-C10 128°; C8-N9-C10-O11 -174°; N9-C10-N12-C13 -172°; C10-N12-C13-C14 -161°", "relative_energy_kcal_per_mol": 2.17}
{"conformer": "5", "shape": "C1-P2-C4-C5 -177°; C7-C8-N9-C10 -18°; C8-N9-C10-O11 0°; N9-C10-N12-C13 -173°; C10-N12-C13-C14 -77°", "relative_energy_kcal_per_mol": 3.47}

### CP(C)c1cccc(NC(=O)N[C@@H]2CN[C@@H]3CCC[C@H]3C2)c1

{"conformer": "1", "shape": "C1-P2-C4-C5 -50°; C7-C8-N9-C10 -5°; C8-N9-C10-O11 2°; N9-C10-N12-C13 -170°; C10-N12-C13-C14 -169°; N12 on C13 axial; C17 on C16 equatorial; C19 on C20 equatorial", "relative_energy_kcal_per_mol": 0.00}
{"conformer": "2", "shape": "C1-P2-C4-C5 121°; C7-C8-N9-C10 -15°; C8-N9-C10-O11 1°; N9-C10-N12-C13 -170°; C10-N12-C13-C14 -170°; N12 on C13 axial; C17 on C16 equatorial; C19 on C20 equatorial", "relative_energy_kcal_per_mol": 0.48}
{"conformer": "3", "shape": "C1-P2-C4-C5 178°; C7-C8-N9-C10 -65°; C8-N9-C10-O11 -164°; N9-C10-N12-C13 -168°; C10-N12-C13-C14 -168°; N12 on C13 axial; C17 on C16 equatorial; C19 on C20 equatorial", "relative_energy_kcal_per_mol": 0.50}
{"conformer": "4", "shape": "C1-P2-C4-C5 3°; C7-C8-N9-C10 12°; C8-N9-C10-O11 -1°; N9-C10-N12-C13 28°; C10-N12-C13-C14 -179°; N12 on C13 axial; C17 on C16 equatorial; C19 on C20 equatorial", "relative_energy_kcal_per_mol": 2.41}
{"conformer": "5", "shape": "C1-P2-C4-C5 130°; C7-C8-N9-C10 3°; C8-N9-C10-O11 6°; N9-C10-N12-C13 40°; C10-N12-C13-C14 -15°; N12 on C13 axial; C17 on C16 equatorial; C19 on C20 equatorial; hydrogen bond N9-H···N15 1.89 Å", "relative_energy_kcal_per_mol": 3.48}